# Isomers of C13H16O3S, calculated (gas phase, 298.15 K, ±0.012 eV)

isomer: relative enthalpy (eV)
Cc1ccc([C@@H]2CC[C@H](S(C)(=O)=O)C2=O)cc1: 0.000
Cc1ccc([C@@H]2CC[C@@H](S(C)(=O)=O)C2=O)cc1: 0.043